**Reaction enthalpies from bond strengths, calculated (isolated molecules, 298.15 K, bond dissociation enthalpies in kcal/mol, ±0.4 kcal/mol)**

C=CC(C)O + ammonia (N) -> C=C(N)C(C)O + hydrogen ([H][H]): ΔH 10.0 kcal/mol
  broken: C-H in C=CC(C)O 109.3, N-H in ammonia (N) 107.2
  formed: C-N in C=C(N)C(C)O 102.4, H-H in hydrogen ([H][H]) 104.1